Calculated conformers (isolated molecules, atoms numbered as in the SMILES, hydrogens last, machine-learned potential, ±0.1 kcal/mol):

C=C[C@@H](N/C=C/C#N)C(F)F

| conformer | shape | energy above the lowest (kcal/mol) |
| --- | --- | --- |
| 1 | C1-C2-C3-N4 2°; C2-C3-N4-C5 -80°; C3-N4-C5-C6 -5°; C2-C3-C9-F10 -66° | 0.00 |
| 2 | C1-C2-C3-N4 17°; C2-C3-N4-C5 -158°; C3-N4-C5-C6 8°; C2-C3-C9-F10 -56° | 0.39 |
| 3 | C1-C2-C3-N4 125°; C2-C3-N4-C5 -53°; C3-N4-C5-C6 -155°; C2-C3-C9-F10 67° | 1.02 |
| 4 | C1-C2-C3-N4 13°; C2-C3-N4-C5 -150°; C3-N4-C5-C6 -159°; C2-C3-C9-F10 -61° | 1.21 |
| 5 | C1-C2-C3-N4 14°; C2-C3-N4-C5 69°; C3-N4-C5-C6 -16°; C2-C3-C9-F10 56° | 1.81 |

19
C=C[C@@H](N/C=C/C#N)C(F)F conformer 1, 0.00 kcal/mol
C -2.007 -0.503 -0.653
C -0.859 -1.155 -0.808
C 0.395 -0.867 -0.023
N 0.280 0.156 0.984
C 0.316 1.488 0.691
C 0.560 2.034 -0.517
C 0.648 3.447 -0.652
N 0.720 4.597 -0.778
C 0.917 -2.113 0.674
F 0.030 -2.510 1.624
F 1.044 -3.125 -0.215
H -2.113 0.300 0.062
H -2.868 -0.754 -1.253
H -0.773 -1.947 -1.541
H 1.189 -0.568 -0.714
H -0.198 -0.107 1.828
H 0.157 2.133 1.544
H 0.683 1.443 -1.411
H 1.877 -1.948 1.159

19
C=C[C@@H](N/C=C/C#N)C(F)F conformer 2, 0.39 kcal/mol
C -0.508 0.294 -2.802
C -0.257 1.107 -1.779
C -0.062 0.658 -0.358
N 0.224 -0.749 -0.266
C 0.014 -1.481 0.862
C -0.622 -1.079 1.984
C -0.824 -2.000 3.047
N -0.992 -2.743 3.922
C 1.042 1.462 0.316
F 2.188 1.359 -0.403
F 0.698 2.774 0.348
H -0.648 0.692 -3.795
H -0.594 -0.776 -2.675
H -0.196 2.176 -1.935
H -0.979 0.860 0.202
H 0.890 -1.108 -0.927
H 0.386 -2.495 0.807
H -1.009 -0.081 2.119
H 1.249 1.130 1.332

19
C=C[C@@H](N/C=C/C#N)C(F)F conformer 3, 1.02 kcal/mol
C 0.202 -1.274 2.264
C 0.153 -0.111 1.620
C 0.923 0.164 0.365
N 0.043 0.615 -0.704
C -1.063 -0.124 -1.037
C -1.664 -0.108 -2.242
C -2.858 -0.847 -2.461
N -3.831 -1.449 -2.655
C 1.926 1.277 0.604
F 2.875 0.860 1.467
F 2.550 1.578 -0.570
H 0.801 -2.094 1.895
H -0.352 -1.432 3.178
H -0.458 0.703 1.993
H 1.499 -0.725 0.084
H 0.535 1.024 -1.485
H -1.476 -0.719 -0.234
H -1.276 0.471 -3.068
H 1.472 2.191 0.987

19
C=C[C@@H](N/C=C/C#N)C(F)F conformer 4, 1.21 kcal/mol
C -0.232 2.301 1.559
C 0.312 1.126 1.861
C 0.258 -0.084 0.970
N -0.168 0.233 -0.371
C -0.849 -0.674 -1.131
C -0.943 -0.656 -2.475
C -1.759 -1.602 -3.151
N -2.420 -2.372 -3.712
C 1.607 -0.794 0.935
F 2.555 0.047 0.451
F 1.978 -1.150 2.189
H -0.763 2.459 0.631
H -0.166 3.130 2.247
H 0.830 0.987 2.801
H -0.451 -0.806 1.384
H 0.416 0.895 -0.858
H -1.381 -1.429 -0.566
H -0.419 0.074 -3.075
H 1.595 -1.686 0.309

C=C[C@@H](N/C=C\C#N)C(F)F

| conformer | shape | energy above the lowest (kcal/mol) |
| --- | --- | --- |
| 1 | C1-C2-C3-N4 9°; C2-C3-N4-C5 -155°; C3-N4-C5-C6 -167°; C2-C3-C9-F10 57° | 0.00 |
| 2 | C1-C2-C3-N4 127°; C2-C3-N4-C5 -49°; C3-N4-C5-C6 -160°; C2-C3-C9-F10 65° | 0.77 |
| 3 | C1-C2-C3-N4 123°; C2-C3-N4-C5 -79°; C3-N4-C5-C6 -15°; C2-C3-C9-F10 175° | 0.90 |
| 4 | C1-C2-C3-N4 117°; C2-C3-N4-C5 -78°; C3-N4-C5-C6 158°; C2-C3-C9-F10 56° | 0.92 |
| 5 | C1-C2-C3-N4 127°; C2-C3-N4-C5 -156°; C3-N4-C5-C6 -165°; C2-C3-C9-F10 178° | 1.12 |

19
C=C[C@@H](N/C=C\C#N)C(F)F conformer 1, 0.00 kcal/mol
C -0.294 -1.823 1.825
C -0.214 -1.985 0.506
C -0.258 -0.869 -0.500
N -0.187 0.427 0.119
C -0.695 1.549 -0.459
C -0.443 2.809 -0.043
C 0.449 3.012 1.042
N 1.189 3.074 1.935
C 0.859 -1.041 -1.524
F 0.742 -2.250 -2.129
F 0.732 -0.098 -2.490
H -0.255 -2.678 2.483
H -0.417 -0.851 2.281
H -0.110 -2.976 0.085
H -1.191 -0.930 -1.068
H 0.510 0.557 0.837
H -1.362 1.379 -1.292
H -0.911 3.654 -0.516
H 1.857 -0.959 -1.093

19
C=C[C@@H](N/C=C\C#N)C(F)F conformer 2, 0.77 kcal/mol
C -2.289 -1.556 0.040
C -1.526 -0.602 -0.487
C -0.721 0.356 0.336
N 0.672 0.367 -0.080
C 1.363 -0.797 -0.245
C 2.709 -0.908 -0.248
C 3.520 0.234 -0.011
N 4.122 1.205 0.191
C -1.247 1.768 0.147
F -2.499 1.856 0.645
F -0.469 2.634 0.849
H -2.875 -2.214 -0.585
H -2.350 -1.697 1.110
H -1.466 -0.473 -1.562
H -0.837 0.117 1.399
H 1.211 1.153 0.257
H 0.756 -1.674 -0.421
H 3.181 -1.856 -0.440
H -1.253 2.087 -0.895

19
C=C[C@@H](N/C=C\C#N)C(F)F conformer 3, 0.90 kcal/mol
C 1.113 1.764 1.007
C 1.304 0.650 0.305
C 0.352 -0.516 0.329
N -0.144 -0.856 -0.991
C -1.124 -0.193 -1.654
C -2.035 0.706 -1.212
C -2.181 1.163 0.122
N -2.321 1.535 1.213
C 1.039 -1.741 0.899
F 0.169 -2.766 1.032
F 2.012 -2.159 0.035
H 1.824 2.576 0.961
H 0.237 1.897 1.627
H 2.173 0.537 -0.334
H -0.486 -0.295 0.988
H 0.492 -1.382 -1.563
H -1.182 -0.464 -2.699
H -2.745 1.088 -1.928
H 1.503 -1.544 1.863

19
C=C[C@@H](N/C=C\C#N)C(F)F conformer 4, 0.92 kcal/mol
C -1.819 1.882 -0.477
C -1.029 1.231 0.372
C -0.839 -0.258 0.329
N 0.528 -0.655 0.035
C 0.990 -0.605 -1.248
C 2.288 -0.536 -1.609
C 3.295 -0.434 -0.612
N 4.061 -0.344 0.255
C -1.216 -0.924 1.639
F -2.490 -0.617 1.968
F -0.412 -0.452 2.631
H -1.919 2.957 -0.440
H -2.392 1.355 -1.229
H -0.462 1.766 1.124
H -1.486 -0.685 -0.440
H 1.204 -0.440 0.756
H 0.227 -0.667 -2.012
H 2.576 -0.568 -2.646
H -1.107 -2.006 1.605

C=C[C@@H](N/C=C\C#N)c1ccc(C)cc1

| conformer | shape | energy above the lowest (kcal/mol) |
| --- | --- | --- |
| 1 | C1-C2-C3-N4 118°; C2-C3-N4-C5 176°; C3-N4-C5-C6 159°; C2-C3-C9-C10 -75° | 0.00 |
| 2 | C1-C2-C3-N4 121°; C2-C3-N4-C5 -57°; C3-N4-C5-C6 -161°; C2-C3-C9-C10 104° | 0.05 |
| 3 | C1-C2-C3-N4 -128°; C2-C3-N4-C5 42°; C3-N4-C5-C6 162°; C2-C3-C9-C10 87° | 0.50 |
| 4 | C1-C2-C3-N4 8°; C2-C3-N4-C5 -162°; C3-N4-C5-C6 -156°; C2-C3-C9-C10 125° | 0.58 |
| 5 | C1-C2-C3-N4 116°; C2-C3-N4-C5 -73°; C3-N4-C5-C6 159°; C2-C3-C9-C10 -154° | 0.75 |

C=C[C@@H](N/C=C\C#N)c1ccc(Cl)cc1

| conformer | shape | energy above the lowest (kcal/mol) |
| --- | --- | --- |
| 1 | C1-C2-C3-N4 -125°; C2-C3-N4-C5 -169°; C3-N4-C5-C6 -157°; C2-C3-C9-C10 88° | 0.00 |
| 2 | C1-C2-C3-N4 118°; C2-C3-N4-C5 178°; C3-N4-C5-C6 159°; C2-C3-C9-C10 100° | 0.12 |
| 3 | C1-C2-C3-N4 122°; C2-C3-N4-C5 -55°; C3-N4-C5-C6 -159°; C2-C3-C9-C10 101° | 0.22 |
| 4 | C1-C2-C3-N4 -4°; C2-C3-N4-C5 79°; C3-N4-C5-C6 -159°; C2-C3-C9-C10 -21° | 0.41 |
| 5 | C1-C2-C3-N4 7°; C2-C3-N4-C5 -163°; C3-N4-C5-C6 -156°; C2-C3-C9-C10 -58° | 0.72 |

C=C[C@@H](N/C=C/C(=C)C)C(=C)C

| conformer | shape | energy above the lowest (kcal/mol) |
| --- | --- | --- |
| 1 | C1-C2-C3-N4 -139°; C2-C3-N4-C5 -173°; C3-N4-C5-C6 13°; C5-C6-C7-C8 -179°; C2-C3-C10-C11 100° | 0.00 |
| 2 | C1-C2-C3-N4 10°; C2-C3-N4-C5 -174°; C3-N4-C5-C6 13°; C5-C6-C7-C8 180°; C2-C3-C10-C11 100° | 0.09 |
| 3 | C1-C2-C3-N4 -8°; C2-C3-N4-C5 -83°; C3-N4-C5-C6 18°; C5-C6-C7-C8 -180°; C2-C3-C10-C11 118° | 0.22 |
| 4 | C1-C2-C3-N4 127°; C2-C3-N4-C5 -62°; C3-N4-C5-C6 -146°; C5-C6-C7-C8 179°; C2-C3-C10-C11 124° | 0.91 |
| 5 | C1-C2-C3-N4 -144°; C2-C3-N4-C5 53°; C3-N4-C5-C6 154°; C5-C6-C7-C8 -180°; C2-C3-C10-C11 109° | 1.42 |

C=C[C@@H](N/C=C/C(=C)C)OC

| conformer | shape | energy above the lowest (kcal/mol) |
| --- | --- | --- |
| 1 | C1-C2-C3-N4 -125°; C2-C3-N4-C5 -153°; C3-N4-C5-C6 -157°; C5-C6-C7-C8 -179°; C2-C3-O10-C11 170° | 0.00 |
| 2 | C1-C2-C3-N4 17°; C2-C3-N4-C5 -92°; C3-N4-C5-C6 153°; C5-C6-C7-C8 -179°; C2-C3-O10-C11 169° | 0.46 |
| 3 | C1-C2-C3-N4 22°; C2-C3-N4-C5 -175°; C3-N4-C5-C6 6°; C5-C6-C7-C8 -180°; C2-C3-O10-C11 -72° | 0.66 |
| 4 | C1-C2-C3-N4 -119°; C2-C3-N4-C5 -132°; C3-N4-C5-C6 -10°; C5-C6-C7-C8 -180°; C2-C3-O10-C11 174° | 0.96 |
| 5 | C1-C2-C3-N4 111°; C2-C3-N4-C5 -78°; C3-N4-C5-C6 -14°; C5-C6-C7-C8 179°; C2-C3-O10-C11 166° | 1.44 |